Conformers (computed, isolated molecules, atoms numbered as in the SMILES, hydrogens last, ±0.4 kJ/mol)

C[C@H](CO)ON=O:

conformer: shape, ΔE (kJ/mol)
- 1: C1-C2-C3-O4 178°; C2-C3-O4-H14 61°; C1-C2-O5-N6 -92°; C2-O5-N6-O7 178°, 0.00
- 2: C1-C2-C3-O4 -58°; C2-C3-O4-H14 -58°; C1-C2-O5-N6 -141°; C2-O5-N6-O7 -177°, 2.55
- 3: C1-C2-C3-O4 62°; C2-C3-O4-H14 177°; C1-C2-O5-N6 -148°; C2-O5-N6-O7 -178°, 6.65
- 4: C1-C2-C3-O4 63°; C2-C3-O4-H14 77°; C1-C2-O5-N6 -151°; C2-O5-N6-O7 -177°, 7.46

Cc1cnc(CN[C@H]2CCc3ccccc32)nn1:

- 1: N4-C5-C6-N7 -46°; C5-C6-N7-C8 -65°; C6-N7-C8-C9 -51°, 0.00
- 2: N4-C5-C6-N7 -53°; C5-C6-N7-C8 -59°; C6-N7-C8-C9 -179°, 1.62
- 3: N4-C5-C6-N7 -55°; C5-C6-N7-C8 -70°; C6-N7-C8-C9 70°, 2.28
- 4: N4-C5-C6-N7 45°; C5-C6-N7-C8 64°; C6-N7-C8-C9 85°, 3.53
- 5: N4-C5-C6-N7 134°; C5-C6-N7-C8 -59°; C6-N7-C8-C9 -178°, 3.64

CC(C)(CO)CC#N:

- 1: C1-C2-C4-O5 -61°; C2-C4-O5-H17 -171°; C1-C2-C6-C7 180°, 0.00
- 2: C1-C2-C4-O5 -177°; C2-C4-O5-H17 -178°; C1-C2-C6-C7 -60°, 2.13
- 3: C1-C2-C4-O5 -61°; C2-C4-O5-H17 80°; C1-C2-C6-C7 -177°, 3.64
- 4: C1-C2-C4-O5 60°; C2-C4-O5-H17 74°; C1-C2-C6-C7 -61°, 6.95
- 5: C1-C2-C4-O5 61°; C2-C4-O5-H17 179°; C1-C2-C6-C7 -61°, 6.97

CN(c1ccccn1)C1([N+](=O)[O-])CCCC1:

- 1: C1-N2-C3-C4 -29°; C1-N2-C9-N10 -84°; N2-C9-N10-O11 27°, 0.00
- 2: C1-N2-C3-C4 -39°; C1-N2-C9-N10 -81°; N2-C9-N10-O11 -163°, 6.02
- 3: C1-N2-C3-C4 149°; C1-N2-C9-N10 -87°; N2-C9-N10-O11 -164°, 7.74
- 4: C1-N2-C3-C4 -153°; C1-N2-C9-N10 -68°; N2-C9-N10-O11 -74°, 15.58
- 5: C1-N2-C3-C4 -57°; C1-N2-C9-N10 60°; N2-C9-N10-O11 -135°, 23.87